# Bonds broken and formed (calculated, isolated molecules, 298.15 K, bond dissociation enthalpies in kJ/mol, machine-learned potential, ±1.8 kJ/mol)

CSSCO + ClCl → CSSC(O)Cl + Cl: ΔH -132.5 kJ/mol
  broken: C-H in CSSCO 379.4, Cl-Cl in ClCl 242.0
  formed: C-Cl in CSSC(O)Cl 322.8, H-Cl in Cl 431.1